**Calculated conformers (isolated molecules, atoms numbered as in the SMILES, hydrogens last, ±0.1 kcal/mol)**

Nc1cocc1Cc1cc(NS(=O)(=O)c2ncn[nH]2)ncn1

| conformer | shape | ΔE (kcal/mol) |
| --- | --- | --- |
| 1 | H23-N1-C2-C3 30°; C5-C6-C7-C8 95°; C6-C7-C8-C9 87°; C9-C10-N11-S12 -34°; C10-N11-S12-O13 54° | 0.00 |
| 2 | H23-N1-C2-C3 -155°; C5-C6-C7-C8 112°; C6-C7-C8-C9 -33°; C9-C10-N11-S12 30°; C10-N11-S12-O13 172° | 1.06 |
| 3 | H23-N1-C2-C3 12°; C5-C6-C7-C8 -104°; C6-C7-C8-C9 114°; C9-C10-N11-S12 31°; C10-N11-S12-O13 172°; hydrogen bond N1-H···N22 2.21 Å | 3.98 |
| 4 | H23-N1-C2-C3 139°; C5-C6-C7-C8 -105°; C6-C7-C8-C9 110°; C9-C10-N11-S12 -178°; C10-N11-S12-O13 170°; hydrogen bond N1-H···N22 2.21 Å | 5.15 |
| 5 | H23-N1-C2-C3 -138°; C5-C6-C7-C8 104°; C6-C7-C8-C9 -110°; C9-C10-N11-S12 -175°; C10-N11-S12-O13 168°; hydrogen bond N1-H···N22 2.21 Å | 5.18 |

NCNC(=S)Nc1ccc(C(F)(F)F)cc1

| conformer | shape | ΔE (kcal/mol) |
| --- | --- | --- |
| 1 | H17-N1-C2-N3 -63°; N1-C2-N3-C4 75°; C2-N3-C4-S5 -2°; N3-C4-N6-C7 0°; C4-N6-C7-C8 -132° | 0.00 |
| 2 | H17-N1-C2-N3 65°; N1-C2-N3-C4 73°; C2-N3-C4-S5 156°; N3-C4-N6-C7 179°; C4-N6-C7-C8 -20°; hydrogen bond N6-H···N1 1.99 Å | 0.31 |
| 3 | H17-N1-C2-N3 90°; N1-C2-N3-C4 -173°; C2-N3-C4-S5 4°; N3-C4-N6-C7 -4°; C4-N6-C7-C8 -41° | 1.53 |
| 4 | H17-N1-C2-N3 150°; N1-C2-N3-C4 173°; C2-N3-C4-S5 -4°; N3-C4-N6-C7 3°; C4-N6-C7-C8 -141° | 1.57 |
| 5 | H17-N1-C2-N3 -65°; N1-C2-N3-C4 -177°; C2-N3-C4-S5 5°; N3-C4-N6-C7 -2°; C4-N6-C7-C8 139° | 2.40 |

C(=N\c1ccccc1)/c1ccc2ccccc2c1

| conformer | shape | ΔE (kcal/mol) |
| --- | --- | --- |
| 1 | C1-N2-C3-C4 -138°; N2-C1-C9-C10 2° | 0.00 |
| 2 | C1-N2-C3-C4 93°; N2-C1-C9-C10 179° | 2.42 |

FC(F)/C=C/c1cccc(CCl)c1

| conformer | shape | ΔE (kcal/mol) |
| --- | --- | --- |
| 1 | F1-C2-C4-C5 123°; C4-C5-C6-C7 -9°; C9-C10-C11-Cl12 89° | 0.00 |
| 2 | F1-C2-C4-C5 122°; C4-C5-C6-C7 170°; C9-C10-C11-Cl12 82° | 0.00 |
| 3 | F1-C2-C4-C5 126°; C4-C5-C6-C7 -6°; C9-C10-C11-Cl12 -94° | 0.64 |
| 4 | F1-C2-C4-C5 126°; C4-C5-C6-C7 -11°; C9-C10-C11-Cl12 86° | 0.75 |

CP(C)COc1cc[nH]c1SCO

| conformer | shape | ΔE (kcal/mol) |
| --- | --- | --- |
| 1 | C1-P2-C4-O5 48°; P2-C4-O5-C6 -171°; C4-O5-C6-C7 -28°; N9-C10-S11-C12 -116°; C10-S11-C12-O13 -79° | 0.00 |
| 2 | C1-P2-C4-O5 50°; P2-C4-O5-C6 97°; C4-O5-C6-C7 45°; N9-C10-S11-C12 119°; C10-S11-C12-O13 81° | 0.22 |
| 3 | C1-P2-C4-O5 176°; P2-C4-O5-C6 -178°; C4-O5-C6-C7 3°; N9-C10-S11-C12 116°; C10-S11-C12-O13 80° | 1.88 |
| 4 | C1-P2-C4-O5 179°; P2-C4-O5-C6 -175°; C4-O5-C6-C7 103°; N9-C10-S11-C12 118°; C10-S11-C12-O13 80° | 2.03 |
| 5 | C1-P2-C4-O5 51°; P2-C4-O5-C6 -172°; C4-O5-C6-C7 -102°; N9-C10-S11-C12 -58°; C10-S11-C12-O13 71° | 3.01 |

CN(C)[C@@H]1CCSC[C@@H]1C#Cc1ccc2ncccc2c1

| conformer | shape | ΔE (kcal/mol) |
| --- | --- | --- |
| 1 | C1-N2-C4-C5 61°; N2 on C4 equatorial; C10 on C9 axial | 0.00 |
| 2 | C1-N2-C4-C5 -171°; N2 on C4 equatorial; C10 on C9 axial | 0.19 |
| 3 | C1-N2-C4-C5 -83°; N2 on C4 equatorial; C10 on C9 axial | 0.31 |
| 4 | C1-N2-C4-C5 44°; N2 on C4 equatorial; C10 on C9 axial | 0.47 |
| 5 | C1-N2-C4-C5 -68°; N2 on C4 equatorial; C10 on C9 axial | 0.94 |